## Electron affinities of radicals, calculated (gas phase, 298.15 K, machine-learned potential, ±0.5 kcal/mol)

radical,anion,electron affinity (kcal/mol)
CC([NH])CC1CC1,CC([NH-])CC1CC1,21.0
CS[CH]C(=O)OCC(C)(C)C,CS[CH-]C(=O)OCC(C)(C)C,42.2
CN([CH]S(C)(=O)=O)C=CCCO,CN(C=CCCO)[CH-]S(C)(=O)=O,45.8
[NH]C=N,N=C[NH-],47.2
COC(CC(N)=O)=NCc1ccc([NH])cc1,COC(CC(N)=O)=NCc1ccc([NH-])cc1,49.2
COC([CH]C(N)=O)=NCc1ccc(N)cc1,COC([CH-]C(N)=O)=NCc1ccc(N)cc1,52.6
[CH2]S(=O)(=O)CN(C)C=CCCO,[CH2-]S(=O)(=O)CN(C)C=CCCO,58.1
CN(C=CCC[O])CS(C)(=O)=O,CN(C=CCC[O-])CS(C)(=O)=O,60.1
[CH2]C(=O)Oc1ccncc1[N+](=O)[O-],[CH2-]C(=O)Oc1ccncc1[N+](=O)[O-],63.4
COC(CC([NH])=O)=NCc1ccc(N)cc1,COC(CC([NH-])=O)=NCc1ccc(N)cc1,71.5
[NH]C(=O)C1C=CCCC1Br,[NH-]C(=O)C1C=CCCC1Br,75.5